Vibrations of COc1ccc(C[N+](=O)[O-])cc1, C8H9NO3, computed (isolated molecules, harmonic)

Vibrational wavenumbers, cm⁻¹: 26, 32, 61, 105, 179, 219, 264, 318, 360, 423, 425, 473, 521, 534, 634, 646, 710, 741, 805, 825, 843, 878, 926, 959, 978, 988, 1032, 1080, 1133, 1183, 1197, 1207, 1215, 1241, 1294, 1339, 1347, 1357, 1408, 1459, 1481, 1483, 1508, 1517, 1558, 1614, 1633, 1666, 3024, 3095, 3109, 3162, 3182, 3187, 3190, 3214, 3226
Zero-point energy: 103.2 kcal/mol
Entropy at 298.15 K (vibrations below 60 cm^-1 counted as 60): 435.1 J/(mol K)
Rotational constants (GHz): 2.551, 0.452, 0.419